# Isomers (computed, isolated molecules, 298.15 K, from a machine-learned potential, ±0.9 kJ/mol)

## C4H5NO4

isomer: relative enthalpy (kJ/mol)
O=C(O)C/C=C/[N+](=O)[O-]: 0
O=C(O)C/C=C\[N+](=O)[O-]: 0

## C11H11NOS

C=C[C@H](CC#N)O/C=C/c1cccs1: 7
C=C[C@H](CC#N)O/C=C\c1cccs1: 0

## C20H30N2

c1ccc2c(c1)C[C@H](NC[C@]13CCCC[C@H]1CCC3)CCN2: 0
c1ccc2c(c1)C[C@H](NC[C@@]13CCCC[C@@H]1CCC3)CCN2: 4
c1ccc2c(c1)C[C@H](NC[C@]13CCCC[C@@H]1CCC3)CCN2: 15
c1ccc2c(c1)C[C@H](NC[C@@]13CCCC[C@H]1CCC3)CCN2: 13

## C7H9NO2

CC(=O)CCO/C=C\C#N: 3
CC(=O)CCO/C=C/C#N: 0